**Calculated bond dissociation enthalpies (isolated molecules, 298.15 K, ±3 kJ/mol)**

Brc1ccc2ccc(C3CC3)nc2c1

bond	radicals formed	bond dissociation enthalpy (kJ/mol)
C-Br	[Br] + [c]1ccc2ccc(C3CC3)nc2c1	343
C-H	Brc1ccc2ccc([C]3CC3)nc2c1 + [H]	422
C-H	Brc1ccc2ccc(C3[CH]C3)nc2c1 + [H]	456
C-C	Brc1ccc2cc[c]nc2c1 + [CH]1CC1	462
C-H	Brc1ccc2[c]cc(C3CC3)nc2c1 + [H]	471
C-H	Brc1c[c]c2ccc(C3CC3)nc2c1 + [H]	472
C-H	Brc1ccc2c[c]c(C3CC3)nc2c1 + [H]	473
C-H	Brc1[c]cc2ccc(C3CC3)nc2c1 + [H]	479
C-H	Brc1[c]c2nc(C3CC3)ccc2cc1 + [H]	485

Brc1ccc2ccc(Cc3ccccc3)nc2c1

bond	radicals formed	bond dissociation enthalpy (kJ/mol)
C-Br	[Br] + [c]1ccc2ccc(Cc3ccccc3)nc2c1	343
C-H	Brc1ccc2ccc([CH]c3ccccc3)nc2c1 + [H]	353
C-C	Brc1ccc2cc[c]nc2c1 + [CH2]c1ccccc1	365
C-C	[CH2]c1ccc2ccc(Br)cc2n1 + [c]1ccccc1	385
C-H	Brc1ccc2[c]cc(Cc3ccccc3)nc2c1 + [H]	471
C-H	Brc1ccc2ccc(Cc3[c]cccc3)nc2c1 + [H]	471
C-H	Brc1ccc2ccc(Cc3c[c]ccc3)nc2c1 + [H]	471
C-H	Brc1ccc2ccc(Cc3cc[c]cc3)nc2c1 + [H]	472
C-H	Brc1c[c]c2ccc(Cc3ccccc3)nc2c1 + [H]	472
C-H	Brc1ccc2c[c]c(Cc3ccccc3)nc2c1 + [H]	474
C-H	Brc1[c]cc2ccc(Cc3ccccc3)nc2c1 + [H]	479
C-H	Brc1[c]c2nc(Cc3ccccc3)ccc2cc1 + [H]	485

Brc1ccc2cccnc2c1

bond	radicals formed	bond dissociation enthalpy (kJ/mol)
C-Br	[Br] + [c]1ccc2cccnc2c1	343
C-H	Brc1ccc2cc[c]nc2c1 + [H]	445
C-H	Brc1ccc2[c]ccnc2c1 + [H]	471
C-H	Brc1c[c]c2cccnc2c1 + [H]	473
C-H	Brc1ccc2c[c]cnc2c1 + [H]	475
C-H	Brc1[c]cc2cccnc2c1 + [H]	479
C-H	Brc1[c]c2ncccc2cc1 + [H]	486

C#Cc1ccc2ccc(-c3ccccc3)nc2c1

bond	radicals formed	bond dissociation enthalpy (kJ/mol)
C-H	C#Cc1ccc2ccc(-c3[c]cccc3)nc2c1 + [H]	465
C-H	C#Cc1ccc2c[c]c(-c3ccccc3)nc2c1 + [H]	467
C-H	C#Cc1ccc2[c]cc(-c3ccccc3)nc2c1 + [H]	470
C-H	C#Cc1ccc2ccc(-c3c[c]ccc3)nc2c1 + [H]	471
C-H	C#Cc1ccc2ccc(-c3cc[c]cc3)nc2c1 + [H]	472
C-H	C#Cc1c[c]c2ccc(-c3ccccc3)nc2c1 + [H]	473
C-C	C#Cc1ccc2cc[c]nc2c1 + [c]1ccccc1	475
C-H	C#Cc1[c]cc2ccc(-c3ccccc3)nc2c1 + [H]	478
C-H	C#Cc1[c]c2nc(-c3ccccc3)ccc2cc1 + [H]	486
C-H	[C]#Cc1ccc2ccc(-c3ccccc3)nc2c1 + [H]	547
C-C	[C]#C + [c]1ccc2ccc(-c3ccccc3)nc2c1	584